**Bonds broken and formed, calculated (isolated molecules, 298.15 K, bond dissociation enthalpies in kJ/mol, ±2 kJ/mol)**

CS(=O)(=O)OCC1CC1 + bromine (BrBr) → bromocyclopropane (BrC1CC1) + CS(=O)(=O)OCBr: ΔH 11.9 kJ/mol
  broken: C-C in CS(=O)(=O)OCC1CC1 419.4, Br-Br in bromine (BrBr) 192.5
  formed: C-Br in bromocyclopropane (BrC1CC1) 324.3, C-Br in CS(=O)(=O)OCBr 275.7

CS(=O)(=O)OCCC#N + chloromethane (CCl) → methyl methanesulfonate (COS(C)(=O)=O) + N#CCCCl: ΔH 4.3 kJ/mol
  broken: O-C in CS(=O)(=O)OCCC#N 365.8, C-Cl in chloromethane (CCl) 349.7
  formed: O-C in methyl methanesulfonate (COS(C)(=O)=O) 359.6, C-Cl in N#CCCCl 351.6

CS(=O)(=O)OCCCO + chloromethane (CCl) → methane (C) + CS(=O)(=O)OC(Cl)CCO: ΔH -25.0 kJ/mol
  broken: H-C in CS(=O)(=O)OCCCO 418.9, C-Cl in chloromethane (CCl) 349.7
  formed: H-C in methane (C) 438.0, C-Cl in CS(=O)(=O)OC(Cl)CCO 355.6